Computed forces (±0.009 eV/Å), one bond to hydrogen stretched or pressed. Atoms in the order of the SMILES, hydrogens last

molecule,bond,relaxed length (Å),length (Å),"force on H, away from its neighbour (eV/Å)",energy above the relaxed shape (eV)
C[Si](C)(C)C1=CCC[C@H]1c1ccco1,C12–H31,1.075,1.290,-4.366,0.574